## Torsional profiles, calculated (isolated molecules, the rest relaxed at each angle, atoms numbered as in the SMILES, hydrogens last, ±0.004 eV)

### C=CC[C@@H]1C=CC1

C2-C3-C4-C5 angle (degrees),energy (eV)
0,0.182
15,0.128
30,0.068
45,0.046
60,0.065
75,0.104
90,0.157
105,0.195
120,0.187
135,0.129
150,0.050
165,0.000
180,0.003
195,0.051
210,0.119
225,0.170
240,0.169
255,0.115
270,0.049
285,0.010
300,0.016
315,0.066
330,0.135
345,0.186

### C[S@@](=O)[C@@H]1CC=CC(=O)C1

C1-S2-C4-C5 angle (degrees),energy (eV)
0,0.258
15,0.258
30,0.199
45,0.133
60,0.096
75,0.088
90,0.117
105,0.177
120,0.229
135,0.224
150,0.160
165,0.079
180,0.019
195,0.000
210,0.023
225,0.078
240,0.120
255,0.109
270,0.059
285,0.014
300,0.000
315,0.028
330,0.099
345,0.191

### pentane (CCCCC)

C1-C2-C3-C4 angle (degrees),energy (eV)
0,0.232
15,0.197
30,0.124
45,0.059
60,0.028
75,0.034
90,0.068
105,0.114
120,0.135
135,0.112
150,0.063
165,0.018
180,0.000
195,0.018
210,0.063
225,0.112
240,0.135
255,0.114
270,0.068
285,0.034
300,0.028
315,0.059
330,0.124
345,0.197

### CC[C@@H](Cl)[S@@](C)=O

C1-C2-C3-Cl4 angle (degrees),energy (eV)
0,0.211
15,0.178
30,0.107
45,0.037
60,0.000
75,0.014
90,0.071
105,0.131
120,0.149
135,0.112
150,0.055
165,0.016
180,0.013
195,0.058
210,0.137
225,0.217
240,0.250
255,0.210
270,0.134
285,0.071
300,0.046
315,0.063
330,0.116
345,0.182

### C=C/C=N/C1CCC1

C1-C2-C3-N4 angle (degrees),energy (eV)
0,0.118
15,0.122
30,0.138
45,0.172
60,0.223
75,0.277
90,0.314
105,0.305
120,0.239
135,0.150
150,0.070
165,0.018
180,0.000
195,0.018
210,0.070
225,0.150
240,0.239
255,0.305
270,0.314
285,0.277
300,0.223
315,0.172
330,0.138
345,0.122

### CC(=O)/N=C/C#N

C1-C2-N4-C5 angle (degrees),energy (eV)
0,0.272
15,0.260
30,0.229
45,0.182
60,0.130
75,0.087
90,0.055
105,0.030
120,0.010
135,0.000
150,0.007
165,0.028
180,0.041
195,0.028
210,0.007
225,0.000
240,0.010
255,0.030
270,0.055
285,0.087
300,0.130
315,0.182
330,0.229
345,0.260